Computed conformers (isolated molecules, atoms numbered as in the SMILES, hydrogens last, ±0.1 kcal/mol)

C=C[C@@H](S/C=C\CC(C)=O)C(C)(C)C

| conformer | shape | ΔE (kcal/mol) |
| --- | --- | --- |
| 1 | C1-C2-C3-S4 115°; C2-C3-S4-C5 -66°; C3-S4-C5-C6 153°; C5-C6-C7-C8 101°; C6-C7-C8-C9 -79° | 0.00 |
| 2 | C1-C2-C3-S4 116°; C2-C3-S4-C5 -67°; C3-S4-C5-C6 -168°; C5-C6-C7-C8 105°; C6-C7-C8-C9 -82° | 0.08 |
| 3 | C1-C2-C3-S4 114°; C2-C3-S4-C5 -68°; C3-S4-C5-C6 -155°; C5-C6-C7-C8 155°; C6-C7-C8-C9 179° | 0.24 |
| 4 | C1-C2-C3-S4 116°; C2-C3-S4-C5 -66°; C3-S4-C5-C6 167°; C5-C6-C7-C8 -159°; C6-C7-C8-C9 176° | 0.52 |
| 5 | C1-C2-C3-S4 117°; C2-C3-S4-C5 -63°; C3-S4-C5-C6 172°; C5-C6-C7-C8 81°; C6-C7-C8-C9 40° | 1.34 |

C=C[C@@H](S/C=C\CC(C)=O)C(F)F

| conformer | shape | ΔE (kcal/mol) |
| --- | --- | --- |
| 1 | C1-C2-C3-S4 112°; C2-C3-S4-C5 -177°; C3-S4-C5-C6 -104°; C5-C6-C7-C8 112°; C6-C7-C8-C9 174° | 0.00 |
| 2 | C1-C2-C3-S4 114°; C2-C3-S4-C5 -73°; C3-S4-C5-C6 -153°; C5-C6-C7-C8 150°; C6-C7-C8-C9 -178° | 0.27 |
| 3 | C1-C2-C3-S4 112°; C2-C3-S4-C5 -157°; C3-S4-C5-C6 107°; C5-C6-C7-C8 -63°; C6-C7-C8-C9 156° | 0.32 |
| 4 | C1-C2-C3-S4 115°; C2-C3-S4-C5 -72°; C3-S4-C5-C6 151°; C5-C6-C7-C8 102°; C6-C7-C8-C9 -77° | 0.41 |
| 5 | C1-C2-C3-S4 14°; C2-C3-S4-C5 -163°; C3-S4-C5-C6 -125°; C5-C6-C7-C8 84°; C6-C7-C8-C9 -167° | 0.77 |

C=C[C@@H](S/C=C/CC(C)=O)c1ccco1

| conformer | shape | ΔE (kcal/mol) |
| --- | --- | --- |
| 1 | C1-C2-C3-S4 114°; C2-C3-S4-C5 73°; C3-S4-C5-C6 -96°; C5-C6-C7-C8 -106°; C6-C7-C8-C9 -171° | 0.00 |
| 2 | C1-C2-C3-S4 111°; C2-C3-S4-C5 -64°; C3-S4-C5-C6 -144°; C5-C6-C7-C8 105°; C6-C7-C8-C9 50° | 0.59 |
| 3 | C1-C2-C3-S4 110°; C2-C3-S4-C5 -65°; C3-S4-C5-C6 142°; C5-C6-C7-C8 113°; C6-C7-C8-C9 48° | 0.83 |
| 4 | C1-C2-C3-S4 113°; C2-C3-S4-C5 -62°; C3-S4-C5-C6 143°; C5-C6-C7-C8 134°; C6-C7-C8-C9 -166° | 0.88 |
| 5 | C1-C2-C3-S4 112°; C2-C3-S4-C5 75°; C3-S4-C5-C6 141°; C5-C6-C7-C8 118°; C6-C7-C8-C9 -74° | 1.01 |

C=C[C@@H](S/C=C/CC)C(C)(C)C

| conformer | shape | ΔE (kcal/mol) |
| --- | --- | --- |
| 1 | C1-C2-C3-S4 112°; C2-C3-S4-C5 -66°; C3-S4-C5-C6 -137°; C5-C6-C7-C8 117°; C2-C3-C9-C10 -64° | 0.00 |
| 2 | C1-C2-C3-S4 112°; C2-C3-S4-C5 -68°; C3-S4-C5-C6 -141°; C5-C6-C7-C8 -3°; C2-C3-C9-C10 55° | 0.03 |
| 3 | C1-C2-C3-S4 124°; C2-C3-S4-C5 -143°; C3-S4-C5-C6 -146°; C5-C6-C7-C8 116°; C2-C3-C9-C10 63° | 1.73 |
| 4 | C1-C2-C3-S4 124°; C2-C3-S4-C5 -144°; C3-S4-C5-C6 -148°; C5-C6-C7-C8 -3°; C2-C3-C9-C10 63° | 1.83 |

C=C[C@@H](S/C=C\CC)C(C)(C)C

| conformer | shape | ΔE (kcal/mol) |
| --- | --- | --- |
| 1 | C1-C2-C3-S4 114°; C2-C3-S4-C5 -68°; C3-S4-C5-C6 -151°; C5-C6-C7-C8 -94°; C2-C3-C9-C10 56° | 0.00 |
| 2 | C1-C2-C3-S4 116°; C2-C3-S4-C5 -67°; C3-S4-C5-C6 178°; C5-C6-C7-C8 -115°; C2-C3-C9-C10 175° | 0.35 |
| 3 | C1-C2-C3-S4 111°; C2-C3-S4-C5 -68°; C3-S4-C5-C6 -75°; C5-C6-C7-C8 -127°; C2-C3-C9-C10 172° | 1.69 |
| 4 | C1-C2-C3-S4 -15°; C2-C3-S4-C5 -68°; C3-S4-C5-C6 -174°; C5-C6-C7-C8 112°; C2-C3-C9-C10 -68° | 1.82 |
| 5 | C1-C2-C3-S4 98°; C2-C3-S4-C5 38°; C3-S4-C5-C6 140°; C5-C6-C7-C8 -133°; C2-C3-C9-C10 171° | 2.16 |

C=C[C@@H](S/C=C/CC)C(C)C

| conformer | shape | ΔE (kcal/mol) |
| --- | --- | --- |
| 1 | C1-C2-C3-S4 112°; C2-C3-S4-C5 -65°; C3-S4-C5-C6 -141°; C5-C6-C7-C8 -123°; C2-C3-C9-C10 55° | 0.00 |
| 2 | C1-C2-C3-S4 119°; C2-C3-S4-C5 -62°; C3-S4-C5-C6 143°; C5-C6-C7-C8 120°; C2-C3-C9-C10 -55° | 0.43 |
| 3 | C1-C2-C3-S4 115°; C2-C3-S4-C5 -69°; C3-S4-C5-C6 136°; C5-C6-C7-C8 117°; C2-C3-C9-C10 -59° | 0.44 |
| 4 | C1-C2-C3-S4 115°; C2-C3-S4-C5 -68°; C3-S4-C5-C6 -140°; C5-C6-C7-C8 115°; C2-C3-C9-C10 168° | 0.65 |
| 5 | C1-C2-C3-S4 115°; C2-C3-S4-C5 -62°; C3-S4-C5-C6 -180°; C5-C6-C7-C8 -1°; C2-C3-C9-C10 55° | 0.75 |